# Tautomeric equilibria, computed (gas phase, 298.15 K, ±0.4 kcal/mol)

| tautomer A | tautomer B | ΔH (A to B) (kcal/mol) | ΔG (A to B) (kcal/mol) |
| --- | --- | --- | --- |
| Sc1cocc1C1CC1 | S=C1COC=C1C1CC1 | 4.6 | 5.1 |